A relaxed molecule, computed positions (Å). Atoms in no particular order

atom x y z
H1 -2.095 0.697 0.992
C2 0.854 0.062 -1.984
H3 1.736 -0.149 -2.588
H4 -0.648 2.243 -1.183
N5 -2.168 0.264 1.903
H6 -1.665 0.861 2.547
Si7 0.568 1.922 -1.951
C8 -0.127 -1.090 1.361
C9 -1.554 -1.057 1.861
H10 -1.575 -1.484 2.864
H11 0.416 2.409 -3.335
H12 1.729 2.584 -1.326
O13 -0.158 -0.614 0.009
H14 2.901 -0.672 -0.632
H15 0.527 -0.444 1.949
H16 -0.007 -0.409 -2.461
N17 2.110 -0.825 -0.018
H18 0.289 -2.097 1.377
H19 -2.165 -1.698 1.227
C20 1.032 -0.504 -0.611

Bonds of each atom but hydrogen, with their lengths:
C2: H3 1.090, Si7 1.882, H16 1.091, C20 1.496
N5: H1 1.011, H6 1.012, C9 1.457
Si7: C2 1.882, H4 1.474, H11 1.475, H12 1.475
C8: C9 1.512, O13 1.434, H15 1.091, H18 1.090
C9: N5 1.457, C8 1.512, H10 1.090, H19 1.089
O13: C8 1.434, C20 1.346
N17: H14 1.013, C20 1.272
C20: C2 1.496, O13 1.346, N17 1.272

Double bond: N17=C20

SMILES: N=C(C[SiH3])OCCN

Atoms in the order of the SMILES: N17, C20, C2, Si7, O13, C8, C9, N5